Bond lengths and angles, computed (gas phase, atoms numbered as in the SMILES, hydrogens last)

**C=CO[C@H]1CC[C@@H](C(C)C)[C@@H]1C**

bond	length (Å)
C1=C2	1.335
C2-O3	1.350
O3-C4	1.432
C4-C5	1.517
C5-C6	1.524
C6-C7	1.537
C7-C8	1.528
C8-C9	1.525
C8-C10	1.525
C7-C11	1.554
C11-C12	1.523
C11-C4	1.539

angle	value (degrees)
C1-C2-O3	128.4
C2-O3-C4	117.0
O3-C4-C5	106.0
O3-C4-C11	111.2
C5-C4-C11	104.6
C4-C5-C6	102.7
C5-C6-C7	103.7
C6-C7-C8	113.8
C6-C7-C11	105.4
C8-C7-C11	113.8
C7-C8-C9	111.6
C7-C8-C10	111.2
C9-C8-C10	109.8
C7-C11-C12	112.3

**N#C[C@H](CO)CCC(=O)O**

bond	length (Å)
N1#C2	1.157
C2-C3	1.466
C3-C4	1.537
C4-O5	1.402
C3-C6	1.536
C6-C7	1.523
C7-C8	1.502
C8=O9	1.209
C8-O10	1.340

angle	value (degrees)
N1-C2-C3	177.1
C2-C3-C4	109.1
C2-C3-C6	110.2
C4-C3-C6	114.5
C3-C4-O5	111.3
C3-C6-C7	115.1
C6-C7-C8	114.5
C7-C8-O9	126.3
C7-C8-O10	111.6
O9-C8-O10	122.0